# Computed bonds broken and formed (gas phase, 298.15 K, bond dissociation enthalpies in kcal/mol, ±0.5 kcal/mol)

C=CC(C)CCS + water (O) → C=CC(CO)CCS + hydrogen ([H][H])
Broken: C-H in C=CC(C)CCS 102.1, O-H in water (O) 118.6
Formed: C-O in C=CC(CO)CCS 94.1, H-H in hydrogen ([H][H]) 104.1
ΔH = 220.7 - 198.2 = 22.5 kcal/mol